Calculated conformers of OCCc1n[nH]nc1[C@@](O)(C#CCl)c1ccc(F)s1 (gas phase, atoms numbered as in the SMILES, hydrogens last, from a machine-learned potential, ±0.004 eV)

| conformer | shape | energy above the lowest (eV) |
| --- | --- | --- |
| 1 | H20-O1-C2-C3 -67°; O1-C2-C3-C4 66°; C2-C3-C4-N5 -12°; N7-C8-C9-O10 -18°; C8-C9-O10-H26 31°; hydrogen bond O1-H···N5 2.18 Å; hydrogen bond O10-H···N7 2.15 Å | 0.000 |
| 2 | H20-O1-C2-C3 172°; O1-C2-C3-C4 -66°; C2-C3-C4-N5 -86°; N7-C8-C9-O10 104°; C8-C9-O10-H26 48°; hydrogen bond O10-H···O1 1.84 Å | 0.011 |
| 3 | H20-O1-C2-C3 51°; O1-C2-C3-C4 -69°; C2-C3-C4-N5 53°; N7-C8-C9-O10 -14°; C8-C9-O10-H26 28°; hydrogen bond O1-H···N5 2.14 Å; hydrogen bond O10-H···N7 2.12 Å | 0.019 |
| 4 | H20-O1-C2-C3 64°; O1-C2-C3-C4 -67°; C2-C3-C4-N5 19°; N7-C8-C9-O10 -121°; C8-C9-O10-H26 77°; hydrogen bond O1-H···N5 2.15 Å | 0.052 |
| 5 | H20-O1-C2-C3 45°; O1-C2-C3-C4 -67°; C2-C3-C4-N5 79°; N7-C8-C9-O10 -5°; C8-C9-O10-H26 22°; hydrogen bond O10-H···N7 2.11 Å | 0.070 |